Molecules relaxed and distorted, calculated positions (pm). Atoms in the order of the SMILES, hydrogens last

FC(F)(F)C#CCc1ccc(Cl)cc1:

Relaxed:
atom  x (pm)  y (pm)  z (pm)
F1    -343.1  -302.0  -166.4
C2    -331.4  -217.0  -64.1
F3    -393.6  -104.1  -98.7
F4    -398.1  -269.3  39.1
C5    -191.5  -192.9  -30.4
C6    -75.9   -173.8  -2.8
C7    64.1    -148.3  30.4
C8    97.7    -1.0    25.1
C9    142.0   56.9    -93.5
C10   171.2   192.6   -99.9
C11   155.4   270.4   14.0
Cl12  191.8   439.4   7.2
C13   111.1   214.9   133.3
C14   82.3    79.1    137.9
H15   84.1    -187.7  130.1
H16   127.1   -203.6  -39.2
H17   154.0   -4.1    -182.0
H18   205.9   237.8   -191.6
H19   99.6    277.2   220.7
H20   47.5    35.3    230.5

798 zJ higher:
atom  x (pm)  y (pm)  z (pm)
F1    -344.4  -314.9  -172.0
C2    -315.6  -216.1  -73.2
F3    -392.2  -93.5   -109.4
F4    -403.9  -266.9  53.9
C5    -202.7  -181.9  -24.8
C6    -71.2   -174.7  -6.7
C7    60.9    -143.3  34.0
C8    96.1    3.9     27.9
C9    148.7   52.1    -94.7
C10   167.2   190.6   -90.1
C11   163.7   267.8   16.3
Cl12  179.0   428.5   13.9
C13   116.9   205.1   132.0
C14   83.5    82.1    147.9
H15   82.9    -192.3  135.5
H16   127.8   -198.5  -41.1
H17   149.5   9.7     -184.6
H18   202.6   240.5   -177.9
H19   83.7    268.2   221.1
H20   46.3    39.8    223.0

CCC(C)CC:

331 zJ higher:
atom  x (pm)  y (pm)  z (pm)
C1    -154.4  -142.4  -167.9
C2    -119.7  -15.2   -80.9
C3    16.4    -6.3    -14.2
C4    34.4    -111.2  75.3
C5    26.7    132.6   62.0
C6    160.7   165.5   108.8
H7    -56.4   -155.2  -241.0
H8    -140.3  -234.5  -100.7
H9    -235.9  -126.4  -221.9
H10   -145.0  77.0    -128.4
H11   -202.0  -12.8   -8.6
H12   89.4    -5.7    -92.0
H13   29.2    -210.3  33.6
H14   -35.5   -109.5  156.1
H15   139.6   -116.0  124.7
H16   -37.2   141.6   134.2
H17   0.0     206.3   -20.8
H18   200.1   90.9    184.6
H19   246.4   169.2   26.6
H20   174.3   256.4   154.7

Relaxed:
atom  x (pm)  y (pm)  z (pm)
C1    -144.9  -136.7  -163.7
C2    -124.6  -12.7   -77.6
C3    14.2    -1.9    -14.6
C4    41.7    -117.4  81.0
C5    29.2    133.5   54.8
C6    169.0   162.0   107.9
H7    -66.0   -145.1  -238.7
H8    -143.7  -227.9  -104.1
H9    -240.3  -133.0  -215.9
H10   -141.7  76.3    -138.6
H11   -199.7  -10.4   2.1
H12   87.9    -6.1    -95.8
H13   33.6    -213.6  31.0
H14   -30.2   -116.0  163.4
H15   141.7   -111.2  123.7
H16   -43.1   139.0   136.7
H17   1.3     211.8   -16.1
H18   195.9   94.9    189.4
H19   243.6   150.2   29.1
H20   176.4   263.9   145.7

C[S@](=O)c1ccc(Oc2ccccc2)s1:

89 zJ higher:
atom  x (pm)  y (pm)  z (pm)
C1    462.3   -87.3   -98.9
S2    405.3   13.0    42.2
O3    472.3   -43.9   160.5
C4    238.2   -42.5   43.6
C5    185.3   -112.4  156.2
C6    49.9    -140.5  134.5
C7    1.2     -94.9   19.9
O8    -126.2  -109.9  -30.5
C9    -210.2  -5.6    -35.0
C10   -184.5  115.4   35.9
C11   -277.9  216.8   27.9
C12   -391.1  204.3   -41.0
C13   -413.1  86.1    -113.4
C14   -326.5  -20.5   -106.3
S15   123.0   -10.9   -78.2
H16   568.7   -67.9   -111.8
H17   443.7   -192.1  -72.6
H18   402.0   -57.7   -180.6
H19   248.4   -140.5  235.5
H20   -10.3   -196.0  209.0
H21   -91.4   127.3   90.5
H22   -257.7  308.5   83.4
H23   -465.0  287.5   -46.9
H24   -510.7  74.3    -169.3
H25   -342.5  -108.8  -158.3

Relaxed:
atom  x (pm)  y (pm)  z (pm)
C1    460.4   -86.4   -98.1
S2    407.2   14.0    41.3
O3    472.2   -42.0   161.6
C4    239.8   -45.4   46.1
C5    188.2   -114.3  151.7
C6    49.7    -143.4  135.4
C7    0.9     -94.5   18.2
O8    -124.2  -111.6  -31.1
C9    -209.1  -2.1    -32.4
C10   -182.9  115.3   36.7
C11   -276.0  218.7   30.6
C12   -393.0  204.8   -42.8
C13   -417.5  85.9    -110.9
C14   -325.8  -18.0   -106.3
S15   122.1   -12.3   -75.4
H16   565.6   -64.3   -114.5
H17   446.2   -191.0  -72.0
H18   401.9   -59.4   -186.0
H19   248.8   -141.4  236.8
H20   -11.3   -197.8  205.7
H21   -92.2   126.0   94.3
H22   -256.1  310.5   84.1
H23   -464.4  285.7   -46.9
H24   -508.4  74.0    -168.2
H25   -342.5  -111.0  -158.4